**Calculated geometry of C=C[C@@H](C[C@@H](C=C)OC(C)=O)c1ccccc1, C15H18O2 (gas phase, Å, at the energy minimum)**

Rotational constants (GHz): 0.639, 0.403, 0.298

35
C15H18O2
C -2.20 -0.08 -1.90
H 1.50 1.19 2.11
C 1.89 -2.70 -0.99
C -0.01 -1.12 -1.37
C -2.71 1.09 -2.26
C 1.76 0.22 2.54
H 1.16 -4.59 -0.41
H 2.83 0.08 2.42
H -0.06 4.26 1.79
O 0.10 -1.49 2.24
C -1.15 2.41 1.83
H 1.01 3.77 -0.39
H 0.52 1.67 -1.57
C 1.01 -0.84 1.79
C -1.42 1.22 1.16
H -2.44 2.01 -1.75
H -2.09 0.50 1.61
C 1.92 -4.03 -0.95
H 0.65 -0.47 -1.95
C 0.05 1.87 -0.61
C 0.33 3.06 0.05
H 2.69 -4.59 -1.44
H 0.17 -2.52 0.26
C -1.20 -0.34 -0.80
H -1.62 2.61 2.78
H -1.69 -1.00 -0.07
O 1.47 -0.94 0.53
C 0.82 -1.88 -0.34
C -0.27 3.34 1.27
C -0.83 0.93 -0.06
H -0.39 -1.87 -2.07
H -3.42 1.16 -3.07
H 2.66 -2.15 -1.52
H 1.48 0.20 3.59
H -2.51 -0.97 -2.44